**Computed proton affinities (gas phase, 298.15 K, from a machine-learned potential, ±0.02 eV)**

CNc1cc(B(O)O)ccc1C(=O)O:

| ion formed | atom | proton affinity (eV) |
| --- | --- | --- |
| C[NH2+]c1cc(B(O)O)ccc1C(=O)O | N | 9.766 |
| CNc1cc(B(O)O)ccc1C(O)=[OH+] | O | 8.830 |

CC(=O)c1nc(S(C)(=O)=O)cs1:

| ion formed | atom | proton affinity (eV) |
| --- | --- | --- |
| CC(=O)c1[nH+]c(S(C)(=O)=O)cs1 | N | 8.929 |
| CC(=[OH+])c1nc(S(C)(=O)=O)cs1 | O | 8.461 |
| CC(=O)c1nc(S(C)(=O)=[OH+])cs1 | O | 8.403 |

Nc1ccc(CO)nc1:

| ion formed | atom | proton affinity (eV) |
| --- | --- | --- |
| Nc1ccc(CO)[nH+]c1 | N | 10.087 |
| [NH3+]c1ccc(CO)nc1 | N | 8.897 |